Bond strengths of C=CC(=O)OCF (calculated, gas phase, 298.15 K, ±0.4 kcal/mol):

bond: radicals formed | bond dissociation enthalpy (kcal/mol)
C-F: [CH2]OC(=O)C=C + fluorine atom ([F]) | 114.4
C-H: C=[C]C(=O)OCF + hydrogen atom ([H]) | 112.7
C-H: [CH]=CC(=O)OCF + hydrogen atom ([H]) | 112.4
C-C: vinyl radical ([CH]=C) + O=[C]OCF | 104.9
C-H: C=CC(=O)O[CH]F + hydrogen atom ([H]) | 101.3
C-O: C=C[C]=O + [O]CF | 94.2
C-O: C=CC([O])=O + [CH2]F | 94.1